# Bond lengths and angles, calculated (gas phase, atoms numbered as in the SMILES, hydrogens last)

## FC[C@@H](Br)C1CCC1

| bond | length (Å) |
| --- | --- |
| F1-C2 | 1.389 |
| C2-C3 | 1.512 |
| C3-Br4 | 1.957 |
| C3-C5 | 1.504 |
| C5-C6 | 1.542 |
| C6-C7 | 1.545 |
| C7-C8 | 1.543 |
| C8-C5 | 1.550 |

| angle | value (degrees) |
| --- | --- |
| F1-C2-C3 | 108.8 |
| C2-C3-Br4 | 105.7 |
| C2-C3-C5 | 114.5 |
| Br4-C3-C5 | 109.6 |
| C3-C5-C6 | 118.8 |
| C3-C5-C8 | 118.2 |
| C6-C5-C8 | 88.1 |
| C5-C6-C7 | 88.2 |
| C6-C7-C8 | 88.3 |
| C7-C8-C5 | 88.0 |

## O=C(Nc1cocn1)NS(=O)(=O)c1cc(Cl)c(F)cn1

| bond | length (Å) |
| --- | --- |
| O1=C2 | 1.210 |
| C2-N3 | 1.353 |
| N3-C4 | 1.388 |
| C4:C5 | 1.354 |
| C5:O6 | 1.374 |
| O6:C7 | 1.340 |
| C7:N8 | 1.292 |
| C2-N9 | 1.416 |
| N9-S10 | 1.640 |
| S10=O11 | 1.428 |
| S10=O12 | 1.418 |
| S10-C13 | 1.778 |
| C13:C14 | 1.385 |
| C14:C15 | 1.390 |
| C15-Cl16 | 1.708 |
| C15:C17 | 1.387 |
| C17-F18 | 1.326 |
| C17:C19 | 1.389 |
| C19:N20 | 1.328 |
| N8:C4 | 1.382 |
| N20:C13 | 1.329 |

| angle | value (degrees) |
| --- | --- |
| O1-C2-N3 | 124.8 |
| O1-C2-N9 | 120.0 |
| N3-C2-N9 | 115.2 |
| C2-N3-C4 | 121.9 |
| N3-C4-C5 | 131.6 |
| N3-C4-N8 | 118.2 |
| C5-C4-N8 | 110.2 |
| C4-C5-O6 | 106.5 |
| C5-O6-C7 | 104.8 |
| O6-C7-N8 | 115.0 |
| C7-N8-C4 | 103.5 |
| C2-N9-S10 | 125.9 |
| N9-S10-O11 | 108.0 |
| N9-S10-O12 | 105.9 |

## CC(=O)N[C@@H]1C=C(N(C)C)C1

| bond | length (Å) |
| --- | --- |
| C1-C2 | 1.510 |
| C2=O3 | 1.220 |
| C2-N4 | 1.357 |
| N4-C5 | 1.445 |
| C5-C6 | 1.509 |
| C6=C7 | 1.353 |
| C7-N8 | 1.366 |
| N8-C9 | 1.446 |
| N8-C10 | 1.449 |
| C7-C11 | 1.511 |
| C11-C5 | 1.565 |

| angle | value (degrees) |
| --- | --- |
| C1-C2-O3 | 122.0 |
| C1-C2-N4 | 115.9 |
| O3-C2-N4 | 122.0 |
| C2-N4-C5 | 121.6 |
| N4-C5-C6 | 114.9 |
| N4-C5-C11 | 116.6 |
| C6-C5-C11 | 86.9 |
| C5-C6-C7 | 93.0 |
| C6-C7-N8 | 135.1 |
| C6-C7-C11 | 95.0 |
| N8-C7-C11 | 129.6 |
| C7-N8-C9 | 115.3 |
| C7-N8-C10 | 116.8 |
| C9-N8-C10 | 115.1 |